## Conformers, computed (isolated molecules, atoms numbered as in the SMILES, hydrogens last, ±0.4 kJ/mol)

### N#C[C@@H](NC(=O)NN)c1nnsc1C(=O)[C@H](N)OC(F)(F)F

conformer: shape | energy above the lowest (kJ/mol)
- 1: C2-C3-N4-C5 -172°; C3-N4-C5-O6 14°; N4-C5-N7-N8 -9°; C5-N7-N8-H26 136°; C2-C3-C9-N10 -51° | 0.0
- 2: C2-C3-N4-C5 -170°; C3-N4-C5-O6 13°; N4-C5-N7-N8 -12°; C5-N7-N8-H26 135°; C2-C3-C9-N10 100°; hydrogen bond N4-H···O15 2.27 Å | 10.3
- 3: C2-C3-N4-C5 -169°; C3-N4-C5-O6 13°; N4-C5-N7-N8 -8°; C5-N7-N8-H26 135°; C2-C3-C9-N10 -52° | 12.5
- 4: C2-C3-N4-C5 -166°; C3-N4-C5-O6 10°; N4-C5-N7-N8 -170°; C5-N7-N8-H26 26°; C2-C3-C9-N10 -90° | 15.6
- 5: C2-C3-N4-C5 -72°; C3-N4-C5-O6 -10°; N4-C5-N7-N8 169°; C5-N7-N8-H26 -26°; C2-C3-C9-N10 -102° | 17.9

### C=C/C=C(/C=O)[S@@](C)=O

- 1: C1-C2-C3-C4 178°; C3-C4-C5-O6 180°; C3-C4-S7-C8 -114° | 0.0
- 2: C1-C2-C3-C4 -177°; C3-C4-C5-O6 -5°; C3-C4-S7-C8 109° | 11.9
- 3: C1-C2-C3-C4 177°; C3-C4-C5-O6 9°; C3-C4-S7-C8 -105° | 15.1
- 4: C1-C2-C3-C4 -35°; C3-C4-C5-O6 -7°; C3-C4-S7-C8 112° | 25.7

### COCCc1cc(N(C)[C@@]2(O)C[C@@H](Cl)NCN2)cs1

- 1: C1-O2-C3-C4 175°; O2-C3-C4-C5 -66°; C3-C4-C5-C6 79°; C6-C7-N8-C9 -176°; C7-N8-C10-O11 -168°; N8 on C10 equatorial; O11 on C10 axial; Cl14 on C13 equatorial | 0.0
- 2: C1-O2-C3-C4 -170°; O2-C3-C4-C5 72°; C3-C4-C5-C6 127°; C6-C7-N8-C9 -150°; C7-N8-C10-O11 -48°; N8 on C10 equatorial; O11 on C10 axial; Cl14 on C13 equatorial | 1.4
- 3: C1-O2-C3-C4 170°; O2-C3-C4-C5 -71°; C3-C4-C5-C6 -128°; C6-C7-N8-C9 43°; C7-N8-C10-O11 66°; N8 on C10 equatorial; O11 on C10 axial; Cl14 on C13 equatorial | 4.0
- 4: C1-O2-C3-C4 74°; O2-C3-C4-C5 61°; C3-C4-C5-C6 -84°; C6-C7-N8-C9 38°; C7-N8-C10-O11 -55°; N8 on C10 equatorial; O11 on C10 axial; Cl14 on C13 equatorial | 9.1
- 5: C1-O2-C3-C4 179°; O2-C3-C4-C5 -178°; C3-C4-C5-C6 101°; C6-C7-N8-C9 43°; C7-N8-C10-O11 54°; N8 on C10 equatorial; O11 on C10 axial; Cl14 on C13 equatorial | 19.2

### COCCc1cc(N(C)[C@@]2(O)C[C@H](Cl)NCN2)cs1

- 1: C1-O2-C3-C4 78°; O2-C3-C4-C5 180°; C3-C4-C5-C6 111°; C6-C7-N8-C9 169°; C7-N8-C10-O11 -173°; N8 on C10 equatorial; O11 on C10 axial; Cl14 on C13 axial | 0.0
- 2: C1-O2-C3-C4 -178°; O2-C3-C4-C5 64°; C3-C4-C5-C6 80°; C6-C7-N8-C9 146°; C7-N8-C10-O11 163°; N8 on C10 equatorial; O11 on C10 axial; Cl14 on C13 axial | 2.4
- 3: C1-O2-C3-C4 78°; O2-C3-C4-C5 179°; C3-C4-C5-C6 105°; C6-C7-N8-C9 -1°; C7-N8-C10-O11 -175°; N8 on C10 equatorial; O11 on C10 axial; Cl14 on C13 axial | 4.1
- 4: C1-O2-C3-C4 -67°; O2-C3-C4-C5 -63°; C3-C4-C5-C6 29°; C6-C7-N8-C9 0°; C7-N8-C10-O11 -175°; N8 on C10 equatorial; O11 on C10 axial; Cl14 on C13 axial | 5.2
- 5: C1-O2-C3-C4 -66°; O2-C3-C4-C5 -60°; C3-C4-C5-C6 51°; C6-C7-N8-C9 177°; C7-N8-C10-O11 -67°; N8 on C10 equatorial; O11 on C10 axial; Cl14 on C13 axial | 6.2